Electron affinities of radicals (calculated, gas phase, 298.15 K, from a machine-learned potential, ±3 kJ/mol):

radical	anion	electron affinity (kJ/mol)
C=CC(C=NO)NC(=C)c1cnnnc1N[NH]	C=CC(C=NO)NC(=C)c1cnnnc1N[NH-]	142
C=C[C]1CC1=O	C=C[C-]1CC1=O	201
CN1CC(F)[CH]C1=O	CN1CC(F)[CH-]C1=O	205
C=CC(C=N[O])NC(=C)c1cnnnc1NN	C=CC(C=N[O-])NC(=C)c1cnnnc1NN	236
C=CC(C=NO)NC(=C)c1cnnnc1[N]N	C=CC(C=NO)NC(=C)c1cnnnc1[N-]N	241
C=CC(C=NO)[N]C(=C)c1cnnnc1NN	C=CC(C=NO)[N-]C(=C)c1cnnnc1NN	261